Isomers, calculated (gas phase, 298.15 K):

C8H7N3 (±0.02 eV):

isomer: relative enthalpy (eV)
Nc1ncc2ccccc2n1: 0.000
Nc1cnc2ccccc2n1: 0.300
Nc1cc2ncccc2cn1: 0.346
Nc1cccc2ncncc12: 0.491
Cc1ncc2cnccc2n1: 0.590
C=Cc1ccnc2nc[nH]c12: 1.034
N#C[C@@H]1Cc2ccncc2N1: 1.257
Nc1ccc2cnncc2c1: 1.363
Nc1cccc2nnccc12: 1.498
C=Cc1nccc2c[nH]nc12: 1.835
C#CN1CCc2ccnnc21: 3.888
C#C[C@@H]1CCc2cnnnc21: 4.357

C17H20N4 (±0.013 eV):

C(=C\[C@@H]1CC[C@H]2c3nnccc3CC[C@@H]2C1)/c1cn[nH]c1: 0.000
C(=C\[C@@H]1CC[C@@H]2c3nnccc3CC[C@@H]2C1)/c1cn[nH]c1: 0.061
C(=C/[C@@H]1CC[C@H]2c3nnccc3CC[C@H]2C1)/c1cn[nH]c1: 0.070
C(=C/[C@@H]1CC[C@@H]2c3nnccc3CC[C@@H]2C1)/c1cn[nH]c1: 0.172

C5H7ClOS (±0.008 eV):

O=C(/C=C/CCl)CS: 0.000
O=C(/C=C\CCl)CS: 0.036

C5H10O3Si (±0.008 eV):

O=C(O)C/C=C\[C@@H](O)[SiH3]: 0.000
O=C(O)C/C=C/[C@@H](O)[SiH3]: 0.016

C10H14N2O (±0.02 eV):

CC[C@@H](N)NC(=O)c1ccccc1: 0.000
C[C@@H](CN)NC(=O)c1ccccc1: 0.075
CC(=O)N[C@@H](CN)c1ccccc1: 0.157
CN(C)[C@@H](C(N)=O)c1ccccc1: 0.493
CN(C)CNC(=O)c1ccccc1: 0.628

C6H8O4 (±0.02 eV):

CC(=O)C(=O)CCC(=O)O: 0.000
CC(=O)OCC(=O)C(C)=O: 0.487
C#CCC(O)(O)CC(=O)O: 1.266
C#CC(O)(O)CCC(=O)O: 1.489